Effects of one substituent (calculated, gas phase):

Length of the C-C bond:

substituent: molecule, length of the C-C bond (Å)
H: CCOP(=O)(OC)OC, 1.506
carbamoyl: COP(=O)(OC)OCCC(N)=O, 1.507
acetoxy: COP(=O)(OC)OCCOC(C)=O, 1.507
methylthio: COP(=O)(OC)OCCSC, 1.513
acetamido: COP(=O)(OC)OCCNC(C)=O, 1.514
hydroxy: COP(=O)(OC)OCCO, 1.515
vinyl: C=CCCOP(=O)(OC)OC, 1.517
ethynyl: C#CCCOP(=O)(OC)OC, 1.520

Length of the C:C bond:

substituent: molecule, length of the C:C bond (Å)
fluoro: Fc1csc(Br)n1, 1.358
trifluoromethyl: FC(F)(F)c1csc(Br)n1, 1.360
nitro: O=[N+]([O-])c1csc(Br)n1, 1.360
hydroxymethyl: OCc1csc(Br)n1, 1.361
carboxy: O=C(O)c1csc(Br)n1, 1.362
hydroxy: Oc1csc(Br)n1, 1.362
aminomethyl: NCc1csc(Br)n1, 1.363
methyl: Cc1csc(Br)n1, 1.363
isopropyl: CC(C)c1csc(Br)n1, 1.363
acetoxy: CC(=O)Oc1csc(Br)n1, 1.364
tert-butyl: CC(C)(C)c1csc(Br)n1, 1.364
mercapto: Sc1csc(Br)n1, 1.365
acetamido: CC(=O)Nc1csc(Br)n1, 1.365
methoxycarbonyl: COC(=O)c1csc(Br)n1, 1.365
acetyl: CC(=O)c1csc(Br)n1, 1.366
cyano: N#Cc1csc(Br)n1, 1.366
formyl: O=Cc1csc(Br)n1, 1.367
cyclopropyl: Brc1nc(C2CC2)cs1, 1.367
methylthio: CSc1csc(Br)n1, 1.368
ethynyl: C#Cc1csc(Br)n1, 1.368

Length of the O-Si bond:

substituent: molecule, length of the O-Si bond (Å)
methylsulfonyl: COCCO[SiH2]S(C)(=O)=O, 1.617
carboxy: COCCO[SiH2]C(=O)O, 1.632
propynyl: CC#C[SiH2]OCCOC, 1.637
hydroxy: COCCO[SiH2]O, 1.639
allyl: C=CC[SiH2]OCCOC, 1.641
H: COCCO[SiH3], 1.642
dimethylamino: COCCO[SiH2]N(C)C, 1.645
isopropyl: COCCO[SiH2]C(C)C, 1.645